# Enthalpies of homolysis, calculated (isolated molecules, 298.15 K, some bonds left out, machine-learned potential, ±0.4 kcal/mol)

## NCC=[O+][O-]

| bond | radicals formed | enthalpy of homolysis (kcal/mol) |
| --- | --- | --- |
| C-N | amino radical, [NH2] + [CH2]C=[O+][O-] | 51.4 |
| N-H | [NH]CC=[O+][O-] + hydrogen atom, [H] | 100.1 |
| C-H | N[CH]C=[O+][O-] + hydrogen atom, [H] | 57.5 |
| C-H | NC[C]=[O+][O-] + hydrogen atom, [H] | 105.3 |

## O=CC=[O+][O-]

| bond | radicals formed | enthalpy of homolysis (kcal/mol) |
| --- | --- | --- |
| C-H | O=[C]C=[O+][O-] + hydrogen atom, [H] | 72.6 |
| C-H | O=C[C]=[O+][O-] + hydrogen atom, [H] | 115.2 |

## [O-][O+]=CC(F)(F)F

| bond | radicals formed | enthalpy of homolysis (kcal/mol) |
| --- | --- | --- |
| C-F | [O-][O+]=C[C](F)F + fluorine atom, [F] | 89.0 |
| C-H | [O-][O+]=[C]C(F)(F)F + hydrogen atom, [H] | 113.8 |

## [O-][O+]=CC1CO1

| bond | radicals formed | enthalpy of homolysis (kcal/mol) |
| --- | --- | --- |
| C-H | [O-][O+]=C[C]1CO1 + hydrogen atom, [H] | 74.8 |
| C-H | [O-][O+]=CC1[CH]O1 + hydrogen atom, [H] | 103.9 |

## [O-][O+]=CCO

| bond | radicals formed | enthalpy of homolysis (kcal/mol) |
| --- | --- | --- |
| C-O | [CH2]C=[O+][O-] + hydroxyl radical, [OH] | 60.2 |
| C-H | [O-][O+]=C[CH]O + hydrogen atom, [H] | 59.2 |
| O-H | [O]CC=[O+][O-] + hydrogen atom, [H] | 108.1 |